# Hydrolysis of the C(=O)-O bond with O by substituent, calculated (isolated molecules, 298.15 K, machine-learned potential, ±0.6 kcal/mol)

substituent: molecule, product, reaction enthalpy (kcal/mol)
- methylthio: CSC(N)C(=O)OCC1CC1, CSC(N)C(=O)O + OCC1CC1, 4.7
- cyclopropyl: NC(C(=O)OCC1CC1)C1CC1, NC(C(=O)O)C1CC1 + OCC1CC1, 4.5
- methylsulfonyl: CS(=O)(=O)C(N)C(=O)OCC1CC1, CS(=O)(=O)C(N)C(=O)O + OCC1CC1, 5.6
- formyl: NC(C=O)C(=O)OCC1CC1, NC(C=O)C(=O)O + OCC1CC1, 3.0
- fluoro: NC(F)C(=O)OCC1CC1, NC(F)C(=O)O + OCC1CC1, 5.0
- tert-butyl: CC(C)(C)C(N)C(=O)OCC1CC1, CC(C)(C)C(N)C(=O)O + OCC1CC1, 4.7
- ethynyl: C#CC(N)C(=O)OCC1CC1, C#CC(N)C(=O)O + OCC1CC1, 5.0
- H: NCC(=O)OCC1CC1, NCC(=O)O + OCC1CC1, 4.1
- acetamido: CC(=O)NC(N)C(=O)OCC1CC1, CC(=O)NC(N)C(=O)O + OCC1CC1, 1.9
- amino: NC(N)C(=O)OCC1CC1, NC(N)C(=O)O + OCC1CC1, 3.2
- mercapto: NC(S)C(=O)OCC1CC1, NC(S)C(=O)O + OCC1CC1, 3.8
- carbamoyl: NC(=O)C(N)C(=O)OCC1CC1, NC(=O)C(N)C(=O)O + OCC1CC1, 0.5
- methoxy: COC(N)C(=O)OCC1CC1, COC(N)C(=O)O + OCC1CC1, 4.9
- bromo: NC(Br)C(=O)OCC1CC1, NC(Br)C(=O)O + OCC1CC1, 5.5
- vinyl: C=CC(N)C(=O)OCC1CC1, C=CC(N)C(=O)O + OCC1CC1, 4.7
- ethyl: CCC(N)C(=O)OCC1CC1, CCC(N)C(=O)O + OCC1CC1, 4.6
- hydroxy: NC(O)C(=O)OCC1CC1, NC(O)C(=O)O + OCC1CC1, 3.7
- isopropyl: CC(C)C(N)C(=O)OCC1CC1, CC(C)C(N)C(=O)O + OCC1CC1, 4.5
- dimethylamino: CN(C)C(N)C(=O)OCC1CC1, CN(C)C(N)C(=O)O + OCC1CC1, 4.7
- hydroxymethyl: NC(CO)C(=O)OCC1CC1, NC(CO)C(=O)O + OCC1CC1, 4.5
- acetyl: CC(=O)C(N)C(=O)OCC1CC1, CC(=O)C(N)C(=O)O + OCC1CC1, 1.9
- cyano: N#CC(N)C(=O)OCC1CC1, N#CC(N)C(=O)O + OCC1CC1, 5.5
- benzyl: NC(Cc1ccccc1)C(=O)OCC1CC1, NC(Cc1ccccc1)C(=O)O + OCC1CC1, 4.5
- chloro: NC(Cl)C(=O)OCC1CC1, NC(Cl)C(=O)O + OCC1CC1, 5.3
- trifluoromethyl: NC(C(=O)OCC1CC1)C(F)(F)F, NC(C(=O)O)C(F)(F)F + OCC1CC1, 5.4
- carboxy: NC(C(=O)O)C(=O)OCC1CC1, NC(C(=O)O)C(=O)O + OCC1CC1, 2.4
- aminomethyl: NCC(N)C(=O)OCC1CC1, NCC(N)C(=O)O + OCC1CC1, 2.5
- phenyl: NC(C(=O)OCC1CC1)c1ccccc1, NC(C(=O)O)c1ccccc1 + OCC1CC1, 5.1
- nitro: NC(C(=O)OCC1CC1)[N+](=O)[O-], NC(C(=O)O)[N+](=O)[O-] + OCC1CC1, 5.8
- methyl: CC(N)C(=O)OCC1CC1, CC(N)C(=O)O + OCC1CC1, 4.5